Conformers of C#C[C@H](Cc1ncn[nH]1)[C@@H]([C@H]1C[C@H]1/C=N\O)[Si](C)(C)C (calculated, gas phase, atoms numbered as in the SMILES, hydrogens last, from a machine-learned potential, ±0.1 kcal/mol):

{"conformer": "1", "shape": "C2-C3-C4-C5 -173°; C3-C4-C5-N6 116°; C2-C3-C10-C11 -74°; C3-C10-C11-C12 -145°; C12-C13-C14-N15 176°; hydrogen bond N9-H···N15 2.26 Å", "relative_energy_kcal_per_mol": 0.00}
{"conformer": "2", "shape": "C2-C3-C4-C5 164°; C3-C4-C5-N6 -44°; C2-C3-C10-C11 154°; C3-C10-C11-C12 -158°; C12-C13-C14-N15 -161°; hydrogen bond N9-H···O16 2.02 Å", "relative_energy_kcal_per_mol": 0.20}
{"conformer": "3", "shape": "C2-C3-C4-C5 -66°; C3-C4-C5-N6 -130°; C2-C3-C10-C11 64°; C3-C10-C11-C12 -156°; C12-C13-C14-N15 -149°", "relative_energy_kcal_per_mol": 2.93}
{"conformer": "4", "shape": "C2-C3-C4-C5 176°; C3-C4-C5-N6 -30°; C2-C3-C10-C11 -59°; C3-C10-C11-C12 -140°; C12-C13-C14-N15 -138°", "relative_energy_kcal_per_mol": 3.86}
{"conformer": "5", "shape": "C2-C3-C4-C5 -68°; C3-C4-C5-N6 -103°; C2-C3-C10-C11 -103°; C3-C10-C11-C12 -145°; C12-C13-C14-N15 180°", "relative_energy_kcal_per_mol": 3.87}